# Bond lengths and angles (calculated, isolated molecules, atoms numbered as in the SMILES, hydrogens last)

## FC(F)(F)Oc1nsnc1CNc1nnn[nH]1

bond	length (Å)
F1-C2	1.320
C2-F3	1.322
C2-F4	1.317
C2-O5	1.371
O5-C6	1.360
C6:N7	1.304
N7:S8	1.629
S8:N9	1.632
N9:C10	1.319
C10-C11	1.500
C11-N12	1.456
N12-C13	1.373
C13:N14	1.314
N14:N15	1.363
N15:N16	1.282
N16:N17	1.358
C10:C6	1.424
N17:C13	1.341

angle	value (degrees)
F1-C2-F3	108.8
F1-C2-F4	109.1
F1-C2-O5	111.8
F3-C2-F4	109.0
F3-C2-O5	111.8
F4-C2-O5	106.1
C2-O5-C6	118.9
O5-C6-N7	125.1
O5-C6-C10	119.3
N7-C6-C10	115.7
C6-N7-S8	106.3
N7-S8-N9	98.6
S8-N9-C10	108.0
N9-C10-C11	122.4

## FC(F)(F)Oc1scnc1C#Cc1nnno1

bond	length (Å)
F1-C2	1.311
C2-F3	1.330
C2-F4	1.324
C2-O5	1.367
O5-C6	1.366
C6:S7	1.717
S7:C8	1.724
C8:N9	1.298
N9:C10	1.376
C10-C11	1.418
C11#C12	1.207
C12-C13	1.410
C13:N14	1.302
N14:N15	1.376
N15:N16	1.249
N16:O17	1.418
C10:C6	1.369
O17:C13	1.329

angle	value (degrees)
F1-C2-F3	109.2
F1-C2-F4	109.6
F1-C2-O5	107.1
F3-C2-F4	107.7
F3-C2-O5	111.4
F4-C2-O5	111.8
C2-O5-C6	116.1
O5-C6-S7	123.0
O5-C6-C10	125.9
S7-C6-C10	110.9
C6-S7-C8	88.0
S7-C8-N9	116.4
C8-N9-C10	110.1
N9-C10-C11	121.5

## FC(F)(F)Oc1snnc1/C=C\c1cccc2ccccc12

bond	length (Å)
F1-C2	1.324
C2-F3	1.311
C2-F4	1.334
C2-O5	1.361
O5-C6	1.364
C6:S7	1.702
S7:N8	1.687
N8:N9	1.284
N9:C10	1.367
C10-C11	1.465
C11=C12	1.339
C12-C13	1.475
C13:C14	1.377
C14:C15	1.411
C15:C16	1.370
C16:C17	1.417
C17:C18	1.417
C18:C19	1.371
C19:C20	1.411
C20:C21	1.372
C21:C22	1.417
C10:C6	1.374
C22:C13	1.427
C22:C17	1.419

angle	value (degrees)
F1-C2-F3	109.6
F1-C2-F4	107.5
F1-C2-O5	112.1
F3-C2-F4	108.9
F3-C2-O5	107.2
F4-C2-O5	111.4
C2-O5-C6	118.1
O5-C6-S7	127.9
O5-C6-C10	122.7
S7-C6-C10	109.2
C6-S7-N8	91.7
S7-N8-N9	112.0
N8-N9-C10	114.9
N9-C10-C11	120.1

## FC(F)(F)SC1CCCC1

bond	length (Å)
F1-C2	1.337
C2-F3	1.338
C2-F4	1.332
C2-S5	1.793
S5-C6	1.808
C6-C7	1.535
C7-C8	1.546
C8-C9	1.543
C9-C10	1.528
C10-C6	1.524

angle	value (degrees)
F1-C2-F3	106.3
F1-C2-F4	107.9
F1-C2-S5	112.9
F3-C2-F4	107.5
F3-C2-S5	113.5
F4-C2-S5	108.4
C2-S5-C6	99.7
S5-C6-C7	108.4
S5-C6-C10	116.8
C7-C6-C10	103.4
C6-C7-C8	104.7
C7-C8-C9	105.9
C8-C9-C10	104.7
C9-C10-C6	101.8

## FC(F)(F)Sc1ccc(Cl)c(Oc2ncon2)c1

bond	length (Å)
F1-C2	1.333
C2-F3	1.331
C2-F4	1.332
C2-S5	1.804
S5-C6	1.771
C6:C7	1.393
C7:C8	1.388
C8:C9	1.389
C9-Cl10	1.717
C9:C11	1.392
C11-O12	1.385
O12-C13	1.335
C13:N14	1.366
N14:C15	1.291
C15:O16	1.330
O16:N17	1.405
C11:C18	1.384
C18:C6	1.392
N17:C13	1.305

angle	value (degrees)
F1-C2-F3	108.1
F1-C2-F4	106.9
F1-C2-S5	112.9
F3-C2-F4	108.2
F3-C2-S5	107.7
F4-C2-S5	112.9
C2-S5-C6	98.3
S5-C6-C7	120.2
S5-C6-C18	119.6
C7-C6-C18	120.3
C6-C7-C8	120.0
C7-C8-C9	119.9
C8-C9-Cl10	120.2
C8-C9-C11	119.8